# Enthalpies of isomers (calculated, isolated molecules, 298.15 K)

## C11H11N3O8 (±4 kJ/mol)

isomer	enthalpy above the lowest of these (kJ/mol)
COc1cc([N+](=O)[O-])cc([N+](=O)[O-])c1C(=O)OCNC(C)=O	0.0
CCc1c(C(=O)[N+](=O)[O-])cc(N(C)O)c(OC=O)c1[N+](=O)[O-]	229.4

## C7H9FO2 (±0.8 kJ/mol)

isomer	enthalpy above the lowest of these (kJ/mol)
CC(=O)/C=C/C(=O)CCF	0.0
CC(=O)/C=C\C(=O)CCF	14.0

## C10H9NO2S (±1 kJ/mol)

isomer	enthalpy above the lowest of these (kJ/mol)
C[S@](=O)[C@H]1O[C@@H]1c1ccc(C#N)cc1	0.0
C[S@](=O)[C@@H]1O[C@H]1c1ccc(C#N)cc1	4.3
C[S@](=O)[C@@H]1O[C@@H]1c1ccc(C#N)cc1	8.4
C[S@](=O)[C@H]1O[C@H]1c1ccc(C#N)cc1	11.8